Heats of reaction (calculated, gas phase, 298.15 K, ±0.6 kcal/mol)

reaction: type, heat of reaction (kcal/mol), ΔG (kcal/mol)
CCN(N)c1ocnc1[N+](=O)[O-] + O (water) ⇌ CCN(N)c1cnco1 + O[N+](=O)[O-] (nitric acid): reverse of the nitration of the aromatic ring with nitric acid, 26.7, 25.1
CCN(N)c1cnc(Cl)o1 + Cl (hydrogen chloride) ⇌ CCN(N)c1cnco1 + ClCl (chlorine): reverse of the chlorination of the aromatic ring, 25.8, 25.4
CCN(N)c1cnc([N+](=O)[O-])o1 + O (water) ⇌ CCN(N)c1cnco1 + O[N+](=O)[O-] (nitric acid): reverse of the nitration of the aromatic ring with nitric acid, 21.4, 20.2
NN(CCCl)c1cnco1 + Cl (hydrogen chloride) ⇌ CCN(N)c1cnco1 + ClCl (chlorine): reverse of the chlorination of a saturated carbon, 27.4, 27.4
CC (ethane) + CN(N)c1ncno1 ⇌ CCN(N)c1ncno1 + C (methane): reverse of the exchange of groups with methane, -5.1, -4.0
CCN(N)c1nc(Cl)no1 + Cl (hydrogen chloride) ⇌ CCN(N)c1ncno1 + ClCl (chlorine): reverse of the chlorination of the aromatic ring, 26.3, 25.8
NN(CCCl)c1ncno1 + Cl (hydrogen chloride) ⇌ CCN(N)c1ncno1 + ClCl (chlorine): reverse of the chlorination of a saturated carbon, 27.9, 26.9
CCN(N)c1nc([N+](=O)[O-])no1 + O (water) ⇌ CCN(N)c1ncno1 + O[N+](=O)[O-] (nitric acid): reverse of the nitration of the aromatic ring with nitric acid, 19.2, 18.0
CC (ethane) + CN(O)C1CCS1 ⇌ CCN(O)C1CCS1 + C (methane): reverse of the exchange of groups with methane, -5.4, -4.8
CCN(O)C1CCS1=O + O (water) ⇌ CCN(O)C1CCS1 + OO (hydrogen peroxide): reverse of the oxidation of the sulfur atom with hydrogen peroxide, 52.1, 50.0
ON(CCCl)C1CCS1 + Cl (hydrogen chloride) ⇌ CCN(O)C1CCS1 + ClCl (chlorine): reverse of the chlorination of a saturated carbon, 26.0, 25.8
CCN(O)C1CC(Cl)S1 + Cl (hydrogen chloride) ⇌ CCN(O)C1CCS1 + ClCl (chlorine): reverse of the chlorination of a saturated carbon, 30.7, 29.8
CCN1C=CCC1 + Br (hydrogen bromide) ⇌ CCN1CCCC1Br: reverse of the loss of hydrogen bromide, -21.3, -10.9
CC (ethane) + CN1CCCC1Br ⇌ CCN1CCCC1Br + C (methane): reverse of the exchange of groups with methane, -4.4, -3.4
ClCCN1CCCC1Br + Cl (hydrogen chloride) ⇌ CCN1CCCC1Br + ClCl (chlorine): reverse of the chlorination of a saturated carbon, 27.8, 27.1
CCN1CCCC1Cl + Br (hydrogen bromide) ⇌ CCN1CCCC1Br + Cl (hydrogen chloride): reverse of the exchange of bromine for chlorine, -3.5, -3.5
ClCCN1CCCCCC1 + Cl (hydrogen chloride) ⇌ CCN1CCCCCC1 + ClCl (chlorine): reverse of the chlorination of a saturated carbon, 27.5, 27.3
CC (ethane) + CN1CCCCCC1 ⇌ CCN1CCCCCC1 + C (methane): reverse of the exchange of groups with methane, -3.7, -2.8
CCN1CCCCCC1Cl + Cl (hydrogen chloride) ⇌ CCN1CCCCCC1 + ClCl (chlorine): reverse of the chlorination of a saturated carbon, 38.6, 38.0
CC (ethane) + CN1CCCN1 ⇌ CCN1CCCN1 + C (methane): reverse of the exchange of groups with methane, -4.2, -3.5
CC(Cl)N1CCCN1 + Cl (hydrogen chloride) ⇌ CCN1CCCN1 + ClCl (chlorine): reverse of the chlorination of a saturated carbon, 36.6, 36.1
CCN1CC(Cl)CN1 + Cl (hydrogen chloride) ⇌ CCN1CCCN1 + ClCl (chlorine): reverse of the chlorination of a saturated carbon, 29.7, 29.1
CC (ethane) + CN1CCCNC1 ⇌ CCN1CCCNC1 + C (methane): reverse of the exchange of groups with methane, -0.9, -0.2
ClCCN1CCCNC1 + Cl (hydrogen chloride) ⇌ CCN1CCCNC1 + ClCl (chlorine): reverse of the chlorination of a saturated carbon, 29.9, 29.4
CCN1CCC(Cl)NC1 + Cl (hydrogen chloride) ⇌ CCN1CCCNC1 + ClCl (chlorine): reverse of the chlorination of a saturated carbon, 36.6, 36.1
CC1SCCN1CCCl + Cl (hydrogen chloride) ⇌ CCN1CCSC1C + ClCl (chlorine): reverse of the chlorination of a saturated carbon, 29.2, 29.0
CC (ethane) + CC1SCCN1C ⇌ CCN1CCSC1C + C (methane): reverse of the exchange of groups with methane, -2.9, -2.0
CC(Cl)N1CCSC1C + Cl (hydrogen chloride) ⇌ CCN1CCSC1C + ClCl (chlorine): reverse of the chlorination of a saturated carbon, 35.7, 35.4
CCN1CCS(=O)C1C + O (water) ⇌ CCN1CCSC1C + OO (hydrogen peroxide): reverse of the oxidation of the sulfur atom with hydrogen peroxide, 51.4, 50.6